**Computed conformers (gas phase, atoms numbered as in the SMILES, hydrogens last, from a machine-learned potential, ±0.4 kJ/mol)**

CP(C)c1cncc(S(=O)(=O)Nc2ccc[nH]2)n1

{"conformer": "1", "shape": "C1-P2-C4-C5 -155°; C7-C8-S9-O10 -1°; C8-S9-N12-C13 -64°; S9-N12-C13-C14 131°; hydrogen bond N17-H···O11 2.24 Å", "relative_energy_kj_per_mol": 0.00}
{"conformer": "2", "shape": "C1-P2-C4-C5 74°; C7-C8-S9-O10 120°; C8-S9-N12-C13 57°; S9-N12-C13-C14 -113°", "relative_energy_kj_per_mol": 0.56}
{"conformer": "3", "shape": "C1-P2-C4-C5 -78°; C7-C8-S9-O10 120°; C8-S9-N12-C13 58°; S9-N12-C13-C14 -107°", "relative_energy_kj_per_mol": 0.79}
{"conformer": "4", "shape": "C1-P2-C4-C5 69°; C7-C8-S9-O10 0°; C8-S9-N12-C13 65°; S9-N12-C13-C14 -127°; hydrogen bond N17-H···O11 2.29 Å", "relative_energy_kj_per_mol": 1.35}
{"conformer": "5", "shape": "C1-P2-C4-C5 18°; C7-C8-S9-O10 -103°; C8-S9-N12-C13 -60°; S9-N12-C13-C14 -89°", "relative_energy_kj_per_mol": 6.37}

C=C[C@H](Cc1ccccc1)O/C=C\CO

{"conformer": "1", "shape": "C1-C2-C3-C4 -120°; C2-C3-C4-C5 175°; C3-C4-C5-C6 -91°; C2-C3-O11-C12 -82°; C3-O11-C12-C13 -160°", "relative_energy_kj_per_mol": 0.00}
{"conformer": "2", "shape": "C1-C2-C3-C4 -112°; C2-C3-C4-C5 -58°; C3-C4-C5-C6 -84°; C2-C3-O11-C12 -162°; C3-O11-C12-C13 -173°", "relative_energy_kj_per_mol": 3.94}
{"conformer": "3", "shape": "C1-C2-C3-C4 113°; C2-C3-C4-C5 172°; C3-C4-C5-C6 88°; C2-C3-O11-C12 -78°; C3-O11-C12-C13 178°", "relative_energy_kj_per_mol": 4.67}
{"conformer": "4", "shape": "C1-C2-C3-C4 -114°; C2-C3-C4-C5 68°; C3-C4-C5-C6 -98°; C2-C3-O11-C12 -68°; C3-O11-C12-C13 172°", "relative_energy_kj_per_mol": 5.30}
{"conformer": "5", "shape": "C1-C2-C3-C4 121°; C2-C3-C4-C5 175°; C3-C4-C5-C6 -83°; C2-C3-O11-C12 -139°; C3-O11-C12-C13 174°", "relative_energy_kj_per_mol": 6.37}

CCc1ccnc(-c2ccccc2)n1

{"conformer": "1", "shape": "C1-C2-C3-C4 109°; N6-C7-C8-C9 -2°", "relative_energy_kj_per_mol": 0.00}
{"conformer": "2", "shape": "C1-C2-C3-C4 -103°; N6-C7-C8-C9 -3°", "relative_energy_kj_per_mol": 0.09}
{"conformer": "3", "shape": "C1-C2-C3-C4 0°; N6-C7-C8-C9 0°", "relative_energy_kj_per_mol": 2.23}

N#C[C@H]1C[C@H](/N=C/c2nnns2)CC[C@@]1(NN)Nc1ccccc1

{"conformer": "1", "shape": "C4-C5-N6-C7 119°; N6-C7-C8-N9 180°; C14-C15-N16-N17 176°; C15-N16-N17-H35 -85°; C14-C15-N18-C19 -90°; C2 on C3 axial; N6 on C5 equatorial; N16 on C15 axial; N18 on C15 equatorial", "relative_energy_kj_per_mol": 0.00}
{"conformer": "2", "shape": "C4-C5-N6-C7 -3°; N6-C7-C8-N9 179°; C14-C15-N16-N17 -168°; C15-N16-N17-H35 -85°; C14-C15-N18-C19 -168°; C2 on C3 axial; N6 on C5 equatorial; N16 on C15 axial; N18 on C15 equatorial", "relative_energy_kj_per_mol": 15.76}
{"conformer": "3", "shape": "C4-C5-N6-C7 -51°; N6-C7-C8-N9 180°; C14-C15-N16-N17 -161°; C15-N16-N17-H35 -88°; C14-C15-N18-C19 -174°; C2 on C3 axial; N6 on C5 equatorial; N16 on C15 axial; N18 on C15 equatorial", "relative_energy_kj_per_mol": 16.98}
{"conformer": "4", "shape": "C4-C5-N6-C7 125°; N6-C7-C8-N9 -179°; C14-C15-N16-N17 -68°; C15-N16-N17-H35 -41°; C14-C15-N18-C19 -171°; C2 on C3 equatorial; N6 on C5 axial; N16 on C15 equatorial; N18 on C15 axial", "relative_energy_kj_per_mol": 26.35}
{"conformer": "5", "shape": "C4-C5-N6-C7 -60°; N6-C7-C8-N9 -180°; C14-C15-N16-N17 -176°; C15-N16-N17-H35 89°; C14-C15-N18-C19 -173°; C2 on C3 axial; N6 on C5 equatorial; N16 on C15 axial; N18 on C15 equatorial", "relative_energy_kj_per_mol": 27.12}

N#C[C@H]1C[C@H](/N=C\c2nnns2)CC[C@@]1(NN)Nc1ccccc1

{"conformer": "1", "shape": "C4-C5-N6-C7 147°; N6-C7-C8-N9 22°; C14-C15-N16-N17 168°; C15-N16-N17-H35 37°; C14-C15-N18-C19 -65°; C2 on C3 equatorial; N6 on C5 axial; N16 on C15 equatorial; N18 on C15 axial", "relative_energy_kj_per_mol": 0.00}
{"conformer": "2", "shape": "C4-C5-N6-C7 -45°; N6-C7-C8-N9 -67°; C14-C15-N16-N17 177°; C15-N16-N17-H35 -90°; C14-C15-N18-C19 -79°; C2 on C3 axial; N6 on C5 equatorial; N16 on C15 axial; N18 on C15 equatorial", "relative_energy_kj_per_mol": 11.10}
{"conformer": "3", "shape": "C4-C5-N6-C7 147°; N6-C7-C8-N9 27°; C14-C15-N16-N17 170°; C15-N16-N17-H35 -84°; C14-C15-N18-C19 -81°", "relative_energy_kj_per_mol": 11.12}
{"conformer": "4", "shape": "C4-C5-N6-C7 -59°; N6-C7-C8-N9 -9°; C14-C15-N16-N17 169°; C15-N16-N17-H35 99°; C14-C15-N18-C19 -49°; C2 on C3 axial; N6 on C5 equatorial; N16 on C15 axial; N18 on C15 equatorial", "relative_energy_kj_per_mol": 11.19}
{"conformer": "5", "shape": "C4-C5-N6-C7 145°; N6-C7-C8-N9 25°; C14-C15-N16-N17 -57°; C15-N16-N17-H35 -146°; C14-C15-N18-C19 -66°; C2 on C3 equatorial; N6 on C5 axial; N16 on C15 equatorial; N18 on C15 axial", "relative_energy_kj_per_mol": 19.23}

N#C[C@H]1C[C@@H](/N=C/c2nnns2)CC[C@]1(NN)Nc1ccccc1

{"conformer": "1", "shape": "C4-C5-N6-C7 -123°; N6-C7-C8-N9 178°; C14-C15-N16-N17 -67°; C15-N16-N17-H35 -23°; C14-C15-N18-C19 -172°; C2 on C3 equatorial; N6 on C5 equatorial; N16 on C15 axial; N18 on C15 equatorial", "relative_energy_kj_per_mol": 0.00}
{"conformer": "2", "shape": "C4-C5-N6-C7 -117°; N6-C7-C8-N9 -179°; C14-C15-N16-N17 -56°; C15-N16-N17-H35 -35°; C14-C15-N18-C19 66°; C2 on C3 equatorial; N6 on C5 equatorial; N16 on C15 axial; N18 on C15 equatorial", "relative_energy_kj_per_mol": 4.20}
{"conformer": "3", "shape": "C4-C5-N6-C7 -121°; N6-C7-C8-N9 179°; C14-C15-N16-N17 -60°; C15-N16-N17-H35 -40°; C14-C15-N18-C19 -57°; C2 on C3 equatorial; N6 on C5 equatorial; N16 on C15 axial; N18 on C15 equatorial", "relative_energy_kj_per_mol": 13.45}
{"conformer": "4", "shape": "C4-C5-N6-C7 -127°; N6-C7-C8-N9 180°; C14-C15-N16-N17 -179°; C15-N16-N17-H35 103°; C14-C15-N18-C19 75°", "relative_energy_kj_per_mol": 18.78}
{"conformer": "5", "shape": "C4-C5-N6-C7 -115°; N6-C7-C8-N9 179°; C14-C15-N16-N17 -64°; C15-N16-N17-H35 -104°; C14-C15-N18-C19 -58°", "relative_energy_kj_per_mol": 21.76}